Electron affinities of radicals, calculated (isolated molecules, 298.15 K, from a machine-learned potential, ±0.6 kcal/mol):

radical,anion,electron affinity (kcal/mol)
CC(=O)[CH]N(C(=O)O)c1ccco1,CC(=O)[CH-]N(C(=O)O)c1ccco1,45.3
[CH2]C(=O)CN(C(=O)O)c1ccco1,[CH2-]C(=O)CN(C(=O)O)c1ccco1,51.0